Conformers, calculated (isolated molecules, atoms numbered as in the SMILES, hydrogens last, ±0.4 kJ/mol)

C1CC[C@@]23CC[C@H]2SC[C@H]3C1

conformer,shape,relative energy (kJ/mol)
1,C5 on C4 axial; C7 on C4 equatorial; C9 on C10 axial,0.0
2,differs in other angles,18.1
3,differs in other angles,27.1

Cc1ccc([C@@H](O)C(=O)Cc2ccco2)cc1

conformer,shape,relative energy (kJ/mol)
1,C4-C5-C6-O7 126°; C5-C6-O7-H24 121°; C5-C6-C8-O9 -119°; C6-C8-C10-C11 48°; C8-C10-C11-C12 -120°; hydrogen bond O7-H···O9 1.98 Å,0.0
2,C4-C5-C6-O7 -56°; C5-C6-O7-H24 122°; C5-C6-C8-O9 -120°; C6-C8-C10-C11 44°; C8-C10-C11-C12 -123°; hydrogen bond O7-H···O9 1.97 Å,0.2
3,C4-C5-C6-O7 -41°; C5-C6-O7-H24 119°; C5-C6-C8-O9 -116°; C6-C8-C10-C11 70°; C8-C10-C11-C12 89°; hydrogen bond O7-H···O9 1.97 Å,1.7
4,C4-C5-C6-O7 142°; C5-C6-O7-H24 119°; C5-C6-C8-O9 -116°; C6-C8-C10-C11 70°; C8-C10-C11-C12 89°; hydrogen bond O7-H···O9 1.97 Å,1.8

CC(=O)c1ccccc1NCC(=O)Nc1nnno1

conformer,shape,relative energy (kJ/mol)
1,C1-C2-C4-C5 2°; C8-C9-N10-C11 17°; C9-N10-C11-C12 -82°; N10-C11-C12-O13 162°; C11-C12-N14-C15 179°; hydrogen bond N10-H···O3 1.82 Å,0.0
2,C1-C2-C4-C5 -2°; C8-C9-N10-C11 -17°; C9-N10-C11-C12 82°; N10-C11-C12-O13 -161°; C11-C12-N14-C15 -179°; hydrogen bond N10-H···O3 1.83 Å,7.2
3,C1-C2-C4-C5 -1°; C8-C9-N10-C11 -12°; C9-N10-C11-C12 -61°; N10-C11-C12-O13 125°; C11-C12-N14-C15 -14°; hydrogen bond N10-H···O3 1.81 Å,10.3
4,C1-C2-C4-C5 0°; C8-C9-N10-C11 30°; C9-N10-C11-C12 150°; N10-C11-C12-O13 125°; C11-C12-N14-C15 -16°; hydrogen bond N10-H···O3 1.80 Å,16.9

COC(=O)[C@@H](Oc1cnc2cncnc2n1)c1nnsn1

conformer,shape,relative energy (kJ/mol)
1,C1-O2-C3-O4 -2°; O2-C3-C5-O6 -10°; C3-C5-O6-C7 -71°; C5-O6-C7-C8 180°; C3-C5-C17-N18 147°,0.0
2,C1-O2-C3-O4 -6°; O2-C3-C5-O6 -140°; C3-C5-O6-C7 52°; C5-O6-C7-C8 178°; C3-C5-C17-N18 77°,3.7
3,C1-O2-C3-O4 1°; O2-C3-C5-O6 -169°; C3-C5-O6-C7 -169°; C5-O6-C7-C8 180°; C3-C5-C17-N18 95°,3.9
4,C1-O2-C3-O4 1°; O2-C3-C5-O6 59°; C3-C5-O6-C7 -168°; C5-O6-C7-C8 -179°; C3-C5-C17-N18 83°,4.2
5,C1-O2-C3-O4 9°; O2-C3-C5-O6 40°; C3-C5-O6-C7 51°; C5-O6-C7-C8 173°; C3-C5-C17-N18 77°,7.3

O=C(O)CCC=C=Cc1ccc([N+](=O)[O-])cc1

conformer,shape,relative energy (kJ/mol)
1,O1-C2-O3-H18 1°; O1-C2-C4-C5 19°; C2-C4-C5-C6 71°; C4-C5-C6-C7 -4°; C7-C8-C9-C10 -179°,0.0
2,O1-C2-O3-H18 1°; O1-C2-C4-C5 10°; C2-C4-C5-C6 65°; C4-C5-C6-C7 113°; C7-C8-C9-C10 180°,1.4
3,O1-C2-O3-H18 -1°; O1-C2-C4-C5 -10°; C2-C4-C5-C6 -65°; C4-C5-C6-C7 -111°; C7-C8-C9-C10 -179°,1.4
4,O1-C2-O3-H18 0°; O1-C2-C4-C5 -8°; C2-C4-C5-C6 -65°; C4-C5-C6-C7 -115°; C7-C8-C9-C10 179°,1.4
5,O1-C2-O3-H18 0°; O1-C2-C4-C5 -119°; C2-C4-C5-C6 54°; C4-C5-C6-C7 75°; C7-C8-C9-C10 -179°,5.0

O=C(CCCO)OCS

conformer,shape,relative energy (kJ/mol)
1,O1-C2-C3-C4 15°; C2-C3-C4-C5 71°; C3-C4-C5-O6 179°; C4-C5-O6-H16 67°; O1-C2-O7-C8 2°,0.0
2,O1-C2-C3-C4 -77°; C2-C3-C4-C5 177°; C3-C4-C5-O6 62°; C4-C5-O6-H16 -179°; O1-C2-O7-C8 -1°,2.0
3,O1-C2-C3-C4 -129°; C2-C3-C4-C5 61°; C3-C4-C5-O6 178°; C4-C5-O6-H16 64°; O1-C2-O7-C8 -2°,4.3
4,O1-C2-C3-C4 -88°; C2-C3-C4-C5 -53°; C3-C4-C5-O6 -55°; C4-C5-O6-H16 76°; O1-C2-O7-C8 2°,5.5
5,O1-C2-C3-C4 -14°; C2-C3-C4-C5 -71°; C3-C4-C5-O6 -59°; C4-C5-O6-H16 -69°; O1-C2-O7-C8 0°,7.4